# Deprotonation enthalpies, computed (isolated molecules, 298.15 K, machine-learned potential, ±0.5 kcal/mol)

## NC(=O)C(O)C(=O)OCC=O

ion formed: atom; deprotonation enthalpy (kcal/mol)
NC(=O)C(O)C(=O)O[CH-]C=O: C; 338.1
NC(=O)[C-](O)C(=O)OCC=O: C; 341.4
[NH-]C(=O)C(O)C(=O)OCC=O: N; 342.6
NC(=O)C([O-])C(=O)OCC=O: O; 348.6

## NC(=O)C(O)C(=O)OCCO

NC(=O)[C-](O)C(=O)OCCO: C; 343.4
[NH-]C(=O)C(O)C(=O)OCCO: N; 346.5
NC(=O)C([O-])C(=O)OCCO: O; 350.1